## Computed enthalpies of homolysis (isolated molecules, 298.15 K, ±0.6 kcal/mol)

### C=C(COC=Cc1ccc(OC)cc1)C(F)F

{"bond": "C-O", "radicals_formed": "[CH2]C(=C)C(F)F + COc1ccc(C=C[O])cc1", "enthalpy_of_homolysis_kcal_per_mol": 41.9}
{"bond": "C-O", "radicals_formed": "C=C(COC=Cc1ccc([O])cc1)C(F)F + methyl radical ([CH3])", "enthalpy_of_homolysis_kcal_per_mol": 60.5}
{"bond": "C-H", "radicals_formed": "C=C([CH]OC=Cc1ccc(OC)cc1)C(F)F + hydrogen atom ([H])", "enthalpy_of_homolysis_kcal_per_mol": 84.1}
{"bond": "C-H", "radicals_formed": "C=C(COC=Cc1ccc(OC)cc1)[C](F)F + hydrogen atom ([H])", "enthalpy_of_homolysis_kcal_per_mol": 93.0}
{"bond": "C-H", "radicals_formed": "[CH2]Oc1ccc(C=COCC(=C)C(F)F)cc1 + hydrogen atom ([H])", "enthalpy_of_homolysis_kcal_per_mol": 97.9}
{"bond": "C-O", "radicals_formed": "C=C(C[O])C(F)F + [CH]=Cc1ccc(OC)cc1", "enthalpy_of_homolysis_kcal_per_mol": 99.6}
{"bond": "C-C", "radicals_formed": "C=[C]C(F)F + [CH2]OC=Cc1ccc(OC)cc1", "enthalpy_of_homolysis_kcal_per_mol": 100.1}
{"bond": "C-O", "radicals_formed": "C=C(COC=Cc1cc[c]cc1)C(F)F + methoxy radical (C[O])", "enthalpy_of_homolysis_kcal_per_mol": 101.7}
{"bond": "C-H", "radicals_formed": "C=C(COC=[C]c1ccc(OC)cc1)C(F)F + hydrogen atom ([H])", "enthalpy_of_homolysis_kcal_per_mol": 103.4}
{"bond": "C-C", "radicals_formed": "C=[C]COC=Cc1ccc(OC)cc1 + F[CH]F", "enthalpy_of_homolysis_kcal_per_mol": 103.9}
{"bond": "C-F", "radicals_formed": "C=C([CH]F)COC=Cc1ccc(OC)cc1 + fluorine atom ([F])", "enthalpy_of_homolysis_kcal_per_mol": 106.6}
{"bond": "C-H", "radicals_formed": "C=C(CO[C]=Cc1ccc(OC)cc1)C(F)F + hydrogen atom ([H])", "enthalpy_of_homolysis_kcal_per_mol": 108.5}
{"bond": "C-H", "radicals_formed": "C=C(COC=Cc1[c]cc(OC)cc1)C(F)F + hydrogen atom ([H])", "enthalpy_of_homolysis_kcal_per_mol": 112.0}
{"bond": "C-H", "radicals_formed": "[CH]=C(COC=Cc1ccc(OC)cc1)C(F)F + hydrogen atom ([H])", "enthalpy_of_homolysis_kcal_per_mol": 112.5}
{"bond": "C-H", "radicals_formed": "C=C(COC=Cc1c[c]c(OC)cc1)C(F)F + hydrogen atom ([H])", "enthalpy_of_homolysis_kcal_per_mol": 112.7}
{"bond": "C-C", "radicals_formed": "[CH]=COCC(=C)C(F)F + COc1cc[c]cc1", "enthalpy_of_homolysis_kcal_per_mol": 118.0}

### C=C(COC=Cc1ccccc1)c1cccs1

{"bond": "C-O", "radicals_formed": "[CH2]C(=C)c1cccs1 + [O]C=Cc1ccccc1", "enthalpy_of_homolysis_kcal_per_mol": 44.0}
{"bond": "C-H", "radicals_formed": "C=C([CH]OC=Cc1ccccc1)c1cccs1 + hydrogen atom ([H])", "enthalpy_of_homolysis_kcal_per_mol": 84.8}
{"bond": "C-C", "radicals_formed": "C=[C]c1cccs1 + [CH2]OC=Cc1ccccc1", "enthalpy_of_homolysis_kcal_per_mol": 90.1}
{"bond": "C-O", "radicals_formed": "C=C(C[O])c1cccs1 + [CH]=Cc1ccccc1", "enthalpy_of_homolysis_kcal_per_mol": 100.3}
{"bond": "C-H", "radicals_formed": "C=C(COC=[C]c1ccccc1)c1cccs1 + hydrogen atom ([H])", "enthalpy_of_homolysis_kcal_per_mol": 103.8}
{"bond": "C-H", "radicals_formed": "C=C(CO[C]=Cc1ccccc1)c1cccs1 + hydrogen atom ([H])", "enthalpy_of_homolysis_kcal_per_mol": 107.9}
{"bond": "C-H", "radicals_formed": "[CH]=C(COC=Cc1ccccc1)c1cccs1 + hydrogen atom ([H])", "enthalpy_of_homolysis_kcal_per_mol": 112.3}
{"bond": "C-H", "radicals_formed": "C=C(COC=Cc1c[c]ccc1)c1cccs1 + hydrogen atom ([H])", "enthalpy_of_homolysis_kcal_per_mol": 112.4}
{"bond": "C-H", "radicals_formed": "C=C(COC=Cc1[c]cccc1)c1cccs1 + hydrogen atom ([H])", "enthalpy_of_homolysis_kcal_per_mol": 112.6}
{"bond": "C-H", "radicals_formed": "C=C(COC=Cc1cc[c]cc1)c1cccs1 + hydrogen atom ([H])", "enthalpy_of_homolysis_kcal_per_mol": 112.9}
{"bond": "C-H", "radicals_formed": "C=C(COC=Cc1ccccc1)c1[c]ccs1 + hydrogen atom ([H])", "enthalpy_of_homolysis_kcal_per_mol": 114.9}
{"bond": "C-H", "radicals_formed": "C=C(COC=Cc1ccccc1)c1c[c]cs1 + hydrogen atom ([H])", "enthalpy_of_homolysis_kcal_per_mol": 115.5}
{"bond": "C-H", "radicals_formed": "C=C(COC=Cc1ccccc1)c1cc[c]s1 + hydrogen atom ([H])", "enthalpy_of_homolysis_kcal_per_mol": 117.4}
{"bond": "C-C", "radicals_formed": "[CH]=COCC(=C)c1cccs1 + phenyl radical ([c]1ccccc1)", "enthalpy_of_homolysis_kcal_per_mol": 118.1}
{"bond": "C-C", "radicals_formed": "C=[C]COC=Cc1ccccc1 + [c]1cccs1", "enthalpy_of_homolysis_kcal_per_mol": 120.6}

### C=C(COC=Cc1cccs1)CC(=O)O

{"bond": "C-O", "radicals_formed": "[CH2]C(=C)CC(=O)O + [O]C=Cc1cccs1", "enthalpy_of_homolysis_kcal_per_mol": 41.3}
{"bond": "C-C", "radicals_formed": "[CH2]C(=C)COC=Cc1cccs1 + O=[C]O", "enthalpy_of_homolysis_kcal_per_mol": 80.6}
{"bond": "C-H", "radicals_formed": "C=C([CH]C(=O)O)COC=Cc1cccs1 + hydrogen atom ([H])", "enthalpy_of_homolysis_kcal_per_mol": 84.3}
{"bond": "C-H", "radicals_formed": "C=C([CH]OC=Cc1cccs1)CC(=O)O + hydrogen atom ([H])", "enthalpy_of_homolysis_kcal_per_mol": 85.5}
{"bond": "C-C", "radicals_formed": "C=[C]COC=Cc1cccs1 + [CH2]C(=O)O", "enthalpy_of_homolysis_kcal_per_mol": 98.3}
{"bond": "C-C", "radicals_formed": "C=[C]CC(=O)O + [CH2]OC=Cc1cccs1", "enthalpy_of_homolysis_kcal_per_mol": 99.4}
{"bond": "C-O", "radicals_formed": "C=C(C[O])CC(=O)O + [CH]=Cc1cccs1", "enthalpy_of_homolysis_kcal_per_mol": 101.0}
{"bond": "C-H", "radicals_formed": "C=C(COC=[C]c1cccs1)CC(=O)O + hydrogen atom ([H])", "enthalpy_of_homolysis_kcal_per_mol": 103.2}
{"bond": "C-H", "radicals_formed": "C=C(CO[C]=Cc1cccs1)CC(=O)O + hydrogen atom ([H])", "enthalpy_of_homolysis_kcal_per_mol": 109.2}
{"bond": "C-O", "radicals_formed": "C=C(C[C]=O)COC=Cc1cccs1 + hydroxyl radical ([OH])", "enthalpy_of_homolysis_kcal_per_mol": 109.2}
{"bond": "O-H", "radicals_formed": "C=C(COC=Cc1cccs1)CC([O])=O + hydrogen atom ([H])", "enthalpy_of_homolysis_kcal_per_mol": 110.0}
{"bond": "C-H", "radicals_formed": "[CH]=C(COC=Cc1cccs1)CC(=O)O + hydrogen atom ([H])", "enthalpy_of_homolysis_kcal_per_mol": 112.4}
{"bond": "C-H", "radicals_formed": "C=C(COC=Cc1c[c]cs1)CC(=O)O + hydrogen atom ([H])", "enthalpy_of_homolysis_kcal_per_mol": 115.3}
{"bond": "C-H", "radicals_formed": "C=C(COC=Cc1[c]ccs1)CC(=O)O + hydrogen atom ([H])", "enthalpy_of_homolysis_kcal_per_mol": 115.6}
{"bond": "C-H", "radicals_formed": "C=C(COC=Cc1cc[c]s1)CC(=O)O + hydrogen atom ([H])", "enthalpy_of_homolysis_kcal_per_mol": 117.4}
{"bond": "C-C", "radicals_formed": "[CH]=COCC(=C)CC(=O)O + [c]1cccs1", "enthalpy_of_homolysis_kcal_per_mol": 125.2}

### C=C(COC=Cc1cccs1)c1cccs1

{"bond": "C-O", "radicals_formed": "[CH2]C(=C)c1cccs1 + [O]C=Cc1cccs1", "enthalpy_of_homolysis_kcal_per_mol": 40.0}
{"bond": "C-H", "radicals_formed": "C=C([CH]OC=Cc1cccs1)c1cccs1 + hydrogen atom ([H])", "enthalpy_of_homolysis_kcal_per_mol": 84.9}
{"bond": "C-C", "radicals_formed": "C=[C]c1cccs1 + [CH2]OC=Cc1cccs1", "enthalpy_of_homolysis_kcal_per_mol": 90.2}
{"bond": "C-O", "radicals_formed": "C=C(C[O])c1cccs1 + [CH]=Cc1cccs1", "enthalpy_of_homolysis_kcal_per_mol": 100.8}
{"bond": "C-H", "radicals_formed": "C=C(COC=[C]c1cccs1)c1cccs1 + hydrogen atom ([H])", "enthalpy_of_homolysis_kcal_per_mol": 102.5}
{"bond": "C-H", "radicals_formed": "C=C(CO[C]=Cc1cccs1)c1cccs1 + hydrogen atom ([H])", "enthalpy_of_homolysis_kcal_per_mol": 108.4}
{"bond": "C-H", "radicals_formed": "[CH]=C(COC=Cc1cccs1)c1cccs1 + hydrogen atom ([H])", "enthalpy_of_homolysis_kcal_per_mol": 112.4}
{"bond": "C-H", "radicals_formed": "C=C(COC=Cc1c[c]cs1)c1cccs1 + hydrogen atom ([H])", "enthalpy_of_homolysis_kcal_per_mol": 115.0}
{"bond": "C-H", "radicals_formed": "C=C(COC=Cc1cccs1)c1[c]ccs1 + hydrogen atom ([H])", "enthalpy_of_homolysis_kcal_per_mol": 115.1}
{"bond": "C-H", "radicals_formed": "C=C(COC=Cc1[c]ccs1)c1cccs1 + hydrogen atom ([H])", "enthalpy_of_homolysis_kcal_per_mol": 115.4}
{"bond": "C-H", "radicals_formed": "C=C(COC=Cc1cccs1)c1c[c]cs1 + hydrogen atom ([H])", "enthalpy_of_homolysis_kcal_per_mol": 115.6}
{"bond": "C-H", "radicals_formed": "C=C(COC=Cc1cccs1)c1cc[c]s1 + hydrogen atom ([H])", "enthalpy_of_homolysis_kcal_per_mol": 117.5}
{"bond": "C-H", "radicals_formed": "C=C(COC=Cc1cc[c]s1)c1cccs1 + hydrogen atom ([H])", "enthalpy_of_homolysis_kcal_per_mol": 117.6}
{"bond": "C-C", "radicals_formed": "C=[C]COC=Cc1cccs1 + [c]1cccs1", "enthalpy_of_homolysis_kcal_per_mol": 121.8}
{"bond": "C-C", "radicals_formed": "[CH]=COCC(=C)c1cccs1 + [c]1cccs1", "enthalpy_of_homolysis_kcal_per_mol": 124.1}